# Reaction thermochemistry (calculated, isolated molecules, 298.15 K, ±0.6 kcal/mol)

{"reaction": "C=C=CCCCO + bromine (BrBr) -> OCCCC=C(Br)CBr", "type": "addition of bromine to the C=C bond", "heat_of_reaction_kcal_per_mol": -38.7}
{"reaction": "C=C=CCCCO -> C=C=CCCC=O + hydrogen ([H][H])", "type": "loss of hydrogen from the alcohol", "heat_of_reaction_kcal_per_mol": 17.8}
{"reaction": "CC(=O)OC1CCC1=O + hydrogen ([H][H]) -> CC(=O)OC1CCC1O", "type": "hydrogenation of the C=O bond", "heat_of_reaction_kcal_per_mol": -19.6}
{"reaction": "CC(=O)OC1CCC1=O + methane (C) -> ethane (CC) + O=COC1CCC1=O", "type": "exchange of groups with methane", "heat_of_reaction_kcal_per_mol": 10.5}
{"reaction": "CC(C)C(C=O)CCl + methylamine (CN) -> CN=CC(CCl)C(C)C + water (O)", "type": "imine formation with methylamine", "heat_of_reaction_kcal_per_mol": -6.2}
{"reaction": "CC(C)C(C=O)CCl + methane (C) -> formaldehyde (C=O) + CC(C)C(C)CCl", "type": "exchange of groups with methane", "heat_of_reaction_kcal_per_mol": 9.2}